## Conformers, computed (isolated molecules, atoms numbered as in the SMILES, hydrogens last, ±0.004 eV)

### c1ccc2c(c1)CC[C@H]2C[C@H]1C[C@@H](C[C@@H]2COCN2)CCN1

| conformer | shape | energy above the lowest (eV) |
| --- | --- | --- |
| 1 | C8-C9-C10-C11 -58°; C9-C10-C11-C12 178°; C12-C13-C14-C15 -176°; C13-C14-C15-C16 178°; C10 on C11 equatorial; C14 on C13 equatorial | 0.000 |
| 2 | C8-C9-C10-C11 -58°; C9-C10-C11-C12 177°; C12-C13-C14-C15 -60°; C13-C14-C15-C16 -60°; C10 on C11 equatorial; C14 on C13 equatorial | 0.009 |
| 3 | C8-C9-C10-C11 174°; C9-C10-C11-C12 60°; C12-C13-C14-C15 -178°; C13-C14-C15-C16 176°; C10 on C11 equatorial; C14 on C13 equatorial | 0.037 |
| 4 | C8-C9-C10-C11 -90°; C9-C10-C11-C12 61°; C12-C13-C14-C15 -59°; C13-C14-C15-C16 -60°; C10 on C11 equatorial; C14 on C13 equatorial | 0.112 |
| 5 | C8-C9-C10-C11 -131°; C9-C10-C11-C12 -62°; C12-C13-C14-C15 -59°; C13-C14-C15-C16 -59°; C10 on C11 equatorial; C14 on C13 equatorial | 0.149 |

### c1ccc2c(c1)CC[C@H]2C[C@@H]1C[C@H](C[C@H]2COCN2)CCN1

| conformer | shape | energy above the lowest (eV) |
| --- | --- | --- |
| 1 | C8-C9-C10-C11 171°; C9-C10-C11-C12 -92°; C12-C13-C14-C15 63°; C13-C14-C15-C16 61°; C10 on C11 equatorial; C14 on C13 equatorial | 0.000 |
| 2 | C8-C9-C10-C11 -58°; C9-C10-C11-C12 -58°; C12-C13-C14-C15 170°; C13-C14-C15-C16 178°; C10 on C11 equatorial; C14 on C13 equatorial | 0.020 |
| 3 | C8-C9-C10-C11 -162°; C9-C10-C11-C12 -177°; C12-C13-C14-C15 177°; C13-C14-C15-C16 -178°; C10 on C11 equatorial; C14 on C13 equatorial | 0.032 |
| 4 | C8-C9-C10-C11 -159°; C9-C10-C11-C12 -173°; C12-C13-C14-C15 61°; C13-C14-C15-C16 60°; C10 on C11 equatorial; C14 on C13 equatorial | 0.039 |
| 5 | C8-C9-C10-C11 -58°; C9-C10-C11-C12 -62°; C12-C13-C14-C15 -64°; C13-C14-C15-C16 166°; C10 on C11 equatorial; C14 on C13 equatorial | 0.054 |